Vibrations of C#Cc1coc(C(=O)N[C@H]2CC[C@H](NC)C[C@@H]2C(C)C)c1C#C, C19H24N2O2 (calculated, gas phase, harmonic):

Vibrational wavenumbers, cm⁻¹: 13, 24, 34, 50, 68, 75, 80, 89, 105, 124, 135, 166, 173, 198, 208, 220, 229, 239, 251, 260, 263, 284, 300, 378, 386, 409, 415, 431, 441, 442, 471, 480, 488, 489, 519, 533, 588, 609, 614, 616, 624, 632, 675, 677, 688, 702, 753, 782, 785, 816, 835, 847, 881, 923, 936, 941, 976, 982, 993, 1008, 1027, 1041, 1073, 1090, 1114, 1123, 1132, 1146, 1160, 1184, 1185, 1194, 1197, 1209, 1220, 1234, 1261, 1274, 1290, 1293, 1315, 1321, 1344, 1345, 1347, 1365, 1379, 1384, 1391, 1405, 1406, 1408, 1416, 1426, 1458, 1485, 1492, 1493, 1495, 1501, 1504, 1507, 1516, 1518, 1530, 1558, 1584, 1612, 1738, 2171, 2182, 2968, 2988, 2994, 3002, 3012, 3020, 3029, 3032, 3036, 3072, 3073, 3083, 3086, 3094, 3104, 3104, 3109, 3118, 3125, 3291, 3457, 3462, 3509, 3581
Zero-point energy: 248.4 kcal/mol
Entropy at 298.15 K (vibrations below 60 cm^-1 counted as 60): 676.5 J/(mol K)
Rotational constants (GHz): 0.497, 0.122, 0.112